# Computed reaction enthalpies from bond strengths (isolated molecules, 298.15 K, bond dissociation enthalpies in kJ/mol, ±1.9 kJ/mol)

COCC=NCN + methane (C) -> CC=NCN + dimethyl ether (COC)
Broken: C-C in COCC=NCN 356.8, C-H in methane (C) 438.0
Formed: C-C in CC=NCN 379.7, C-H in dimethyl ether (COC) 402.0
ΔH = 794.8 - 781.7 = 13.1 kJ/mol